Reaction energies (calculated, gas phase, 298.15 K, ±0.6 kcal/mol):

reaction	type	heat of reaction (kcal/mol)
C=CNC(CN)C(Br)CBr ⇌ C=CNC(C=C)CN + bromine, BrBr	reverse of the addition of bromine to the C=C bond	28.1
C=CC(CN)NC1CC=CCC1 ⇌ C=CNC(C=C)CN + 1,3-butadiene, C=CC=C	reverse of the Diels-Alder reaction with 1,3-butadiene	34.7
ethylene, C=C + C=CNC(C)CN ⇌ C=CNC(C=C)CN + methane, C	reverse of the exchange of groups with methane	-4.9
C=CC(CN)NC(Br)CBr ⇌ C=CNC(C=C)CN + bromine, BrBr	reverse of the addition of bromine to the C=C bond	29.5
C=CC(CN)NC(C)Cl ⇌ C=CNC(C=C)CN + hydrogen chloride, Cl	reverse of the addition of hydrogen chloride to the C=C bond	13.4
C=CNC(C=C)C(N)Cl + hydrogen chloride, Cl ⇌ C=CNC(C=C)CN + chlorine, ClCl	reverse of the chlorination of a saturated carbon	35.0
C=CC(CN)NCC ⇌ C=CNC(C=C)CN + hydrogen, [H][H]	reverse of the hydrogenation of the C=C bond	23.6
C=CNC(CC)CN ⇌ C=CNC(C=C)CN + hydrogen, [H][H]	reverse of the hydrogenation of the C=C bond	28.6
C=CNC(CCCl)Cc1ccccc1 ⇌ C=CNC(C=C)Cc1ccccc1 + hydrogen chloride, Cl	reverse of the addition of hydrogen chloride to the C=C bond	15.0
C=CC(Cc1ccccc1)NC(C)O ⇌ C=CNC(C=C)Cc1ccccc1 + water, O	reverse of the addition of water to the C=C bond	12.3
C=CNC(Cl)(C=C)Cc1ccccc1 + hydrogen chloride, Cl ⇌ C=CNC(C=C)Cc1ccccc1 + chlorine, ClCl	reverse of the chlorination of a saturated carbon	33.6
C=CC(Cc1ccccc1)NCC ⇌ C=CNC(C=C)Cc1ccccc1 + hydrogen, [H][H]	reverse of the hydrogenation of the C=C bond	24.2
C=CNC(C=C)C(Cl)c1ccccc1 + hydrogen chloride, Cl ⇌ C=CNC(C=C)Cc1ccccc1 + chlorine, ClCl	reverse of the chlorination of a saturated carbon	29.4
C=CNC(C=C)Cc1ccccc1Cl + hydrogen chloride, Cl ⇌ C=CNC(C=C)Cc1ccccc1 + chlorine, ClCl	reverse of the chlorination of the aromatic ring	29.4
C=CC(Cc1ccccc1)NC(C)Cl ⇌ C=CNC(C=C)Cc1ccccc1 + hydrogen chloride, Cl	reverse of the addition of hydrogen chloride to the C=C bond	17.1
C=CNC(C=C)Cc1cccc(Cl)c1 + hydrogen chloride, Cl ⇌ C=CNC(C=C)Cc1ccccc1 + chlorine, ClCl	reverse of the chlorination of the aromatic ring	29.1
C=CNC(OC)C(Br)CBr ⇌ C=CNC(C=C)OC + bromine, BrBr	reverse of the addition of bromine to the C=C bond	30.6
C=CC(NC(Br)CBr)OC ⇌ C=CNC(C=C)OC + bromine, BrBr	reverse of the addition of bromine to the C=C bond	29.1
C=CC(NC1CC=CCC1)OC ⇌ C=CNC(C=C)OC + 1,3-butadiene, C=CC=C	reverse of the Diels-Alder reaction with 1,3-butadiene	36.2
C=CNC(OC)C(C)Cl ⇌ C=CNC(C=C)OC + hydrogen chloride, Cl	reverse of the addition of hydrogen chloride to the C=C bond	18.0
C=CC(NCCO)OC ⇌ C=CNC(C=C)OC + water, O	reverse of the addition of water to the C=C bond	5.9
C=CC(NCC)OC ⇌ C=CNC(C=C)OC + hydrogen, [H][H]	reverse of the hydrogenation of the C=C bond	25.7
propene, C=CC + C=CNCOC ⇌ C=CNC(C=C)OC + methane, C	reverse of the exchange of groups with methane	-5.1
C=CNC(CC)OC ⇌ C=CNC(C=C)OC + hydrogen, [H][H]	reverse of the hydrogenation of the C=C bond	31.4